Distorted molecules, computed positions (Å) and forces (meV/Å, ±9). Atoms in the order of the SMILES, hydrogens last

C=C/C=C\N=[N+]=[N-]:

Energy above the relaxed shape: 1068 meV

atom  x (Å)   y (Å)   z (Å)   Fx (meV/Å)  Fy (meV/Å)  Fz (meV/Å)
C1    1.423   -2.081  0.097   5           -16         -5
C2    0.804   -0.911  0.287   40          -7          63
C3    -0.200  -0.390  -0.620  126         403         518
C4    -0.841  0.776   -0.461  -177        1124        759
N5    -0.650  1.736   0.650   8239        -14933      -2043
N6    -1.225  2.659   0.688   -7413       12275       806
N7    -1.758  3.648   0.841   -739        1087        -40
H8    1.197   -2.703  -0.760  -3          4           -2
H9    2.167   -2.443  0.792   -16         13          -13
H10   1.045   -0.305  1.152   -12         9           -11
H11   -0.456  -0.979  -1.490  -48         57          -15
H12   -1.584  1.120   -1.170  -5          -16         -18

Bond to hydrogen, length, relaxed length, force on H away from its neighbour:
C1–H8 1.083 1.083 0
C1–H9 1.081 1.081 -24
C2–H10 1.083 1.083 -6
C3–H11 1.081 1.081 -8
C4–H12 1.083 1.083 10

N#CCc1ccc(O)s1:

Energy above the relaxed shape: 189 meV

atom  x (Å)   y (Å)   z (Å)   Fx (meV/Å)  Fy (meV/Å)  Fz (meV/Å)
N1    -2.683  -1.842  -2.020  549         1690        1911
C2    -2.408  -1.117  -1.130  -549        -2065       -2256
C3    -2.026  -0.296  0.008   -1001       1603        -466
C4    -0.580  0.041   0.049   281         -376        706
C5    0.289   -0.348  1.026   1199        1077        -1562
C6    1.647   0.130   0.771   -851        -1190       1891
C7    1.702   0.881   -0.323  -248        224         -1127
O8    2.736   1.474   -0.927  1577        301         181
S9    0.191   0.983   -1.152  -7          391         -349
H10   -2.671  0.636   -0.037  708         -939        131
H11   -2.300  -0.823  0.900   -100        -254        545
H12   0.013   -0.954  1.831   -312        -730        1059
H13   2.495   -0.106  1.410   -183        128         -166
H14   3.569   1.300   -0.432  -1064       143         -498

Bond to hydrogen, length, relaxed length, force on H away from its neighbour:
C3–H10 1.134 1.091 -1179
C3–H11 1.072 1.090 604
C5–H12 1.045 1.080 1322
C6–H13 1.088 1.079 -268
O8–H14 0.984 0.960 -1176

Br[C@H]1C=COC1:

Energy above the relaxed shape: 116 meV

atom  x (Å)   y (Å)   z (Å)   Fx (meV/Å)  Fy (meV/Å)  Fz (meV/Å)
Br1   1.010   -2.263  0.359   119         -261        -91
C2    -0.323  -0.830  0.105   -1327       -1210       1234
C3    -0.087  0.207   1.134   -595        354         417
C4    0.415   1.274   0.521   488         762         682
O5    0.587   1.124   -0.797  273         287         -879
C6    -0.115  -0.071  -1.147  223         205         -1788
H7    -1.313  -1.368  0.150   1181        625         -19
H8    -0.292  0.161   2.185   -28         -284        126
H9    0.758   2.232   0.928   -204        -574        -172
H10   0.470   -0.616  -1.902  -235        285         285
H11   -1.068  0.248   -1.593  106         -189        205

Bond to hydrogen, length, relaxed length, force on H away from its neighbour:
C2–H7 1.128 1.082 -1336
C3–H8 1.072 1.075 141
C4–H9 1.096 1.077 -629
C6–H10 1.100 1.083 -462
C6–H11 1.099 1.093 -230

OB(O)BCc1ccccc1:

Energy above the relaxed shape: 6734 meV

atom  x (Å)   y (Å)   z (Å)   Fx (meV/Å)  Fy (meV/Å)  Fz (meV/Å)
O1    1.267   1.955   -1.056  4343        658         8905
B2    0.512   1.518   -1.956  -5208       -4562       -133
O3    0.176   2.330   -2.900  535         3986        -4777
B4    -0.568  0.048   -1.806  7714        1898        -4901
C5    -1.638  -0.144  -0.983  3345        11031       8898
C6    -0.848  -0.493  0.361   1449        3022        -1431
C7    -0.377  0.536   1.197   2011        -2455       3908
C8    0.609   0.106   2.406   -1784       -1761       -4511
C9    1.149   -1.233  2.282   -3317       3256        1138
C10   0.506   -2.134  1.350   9612        -4264       7296
C11   -0.164  -1.711  0.405   -8339       -1156       -8900
H12   1.186   1.540   -0.044  417         1213        -4423
H13   0.761   3.148   -3.071  -1366       -1979       783
H14   -0.062  -0.846  -2.431  -413        -376        22
H15   -2.323  -0.667  -1.057  -11090      -9759       -1788
H16   -2.260  0.883   -0.591  1746        -2096       -1198
H17   -0.727  1.541   1.285   -503        351         -450
H18   0.778   0.764   3.251   279         42          -367
H19   1.691   -1.492  3.167   620         -888        -95
H20   1.087   -3.157  1.369   -1844       1692        -297
H21   -0.660  -2.519  -0.440  1794        2149        2322

Bond to hydrogen, length, relaxed length, force on H away from its neighbour:
O1–H12 1.097 0.958 -4571
O3–H13 1.020 0.962 -2502
B4–H14 1.202 1.196 94
C5–H15 0.865 1.087 14836
C5–H16 1.263 1.087 -2936
C7–H17 1.068 1.082 458
C8–H18 1.084 1.081 -217
C9–H19 1.070 1.080 451
C10–H20 1.177 1.081 -2386
C11–H21 1.270 1.081 -3613

O=C1N[C@H](Cl)[C@@H]1[C@@H]1CO1:

Energy above the relaxed shape: 665 meV

atom  x (Å)   y (Å)   z (Å)   Fx (meV/Å)  Fy (meV/Å)  Fz (meV/Å)
O1    -1.794  1.774   -0.318  1800        -5385       376
C2    -1.408  0.519   -0.228  -2445       10239       -924
N3    -2.110  -0.538  0.042   -595        -2667       556
C4    -0.950  -1.385  -0.013  409         -1471       160
Cl5   -0.521  -2.136  1.550   -51         26          -54
C6    -0.117  -0.137  -0.419  908         -1080       -136
C7    1.030   0.289   0.432   89          98          114
C8    2.047   1.183   -0.115  -29         -10         -17
O9    2.307   -0.217  0.040   -79         -26         -20
H10   -3.060  -0.729  0.313   71          263         -62
H11   -0.997  -2.197  -0.729  -18         -14         -14
H12   0.190   -0.178  -1.464  -39         7           24
H13   0.862   0.293   1.502   -15         8           -18
H14   2.599   1.826   0.555   -1          9           11
H15   1.957   1.520   -1.139  -6          4           3

Bond to hydrogen, length, relaxed length, force on H away from its neighbour:
N3–H10 1.006 1.006 -134
C4–H11 1.084 1.084 21
C6–H12 1.090 1.090 -34
C7–H13 1.083 1.083 -15
C8–H14 1.080 1.080 12
C8–H15 1.082 1.082 -1

[SiH3][C@H]1C[C@H]1c1ccc(Cl)cc1:

Energy above the relaxed shape: 165 meV

atom  x (Å)   y (Å)   z (Å)   Fx (meV/Å)  Fy (meV/Å)  Fz (meV/Å)
Si1   1.005   2.277   0.658   -2          -6          -17
C2    2.072   0.822   0.230   -49         14          54
C3    2.096   -0.386  1.148   -1543       69          1973
C4    1.474   -0.505  -0.204  -64         -26         64
C5    -0.001  -0.655  -0.364  6           22          -28
C6    -0.756  -1.427  0.516   3           -21         12
C7    -2.130  -1.567  0.352   -6          -4          -5
C8    -2.751  -0.926  -0.710  -12         0           14
Cl9   -4.462  -1.087  -0.921  -7          -4          -1
C10   -2.023  -0.155  -1.606  -3          13          -32
C11   -0.652  -0.027  -1.427  -1          -8          14
H12   1.797   3.252   1.436   2           -2          1
H13   0.504   2.950   -0.558  2           3           6
H14   -0.143  1.830   1.470   -1          -2          3
H15   3.022   1.057   -0.235  20          3           11
H16   3.045   -0.872  1.320   -63         3           83
H17   1.367   -0.367  2.088   1695        -50         -2159
H18   2.059   -1.040  -0.942  5           -14         8
H19   -0.267  -1.926  1.342   -2          8           -8
H20   -2.714  -2.164  1.036   7           8           -4
H21   -2.526  0.337   -2.426  6           -9          17
H22   -0.080  0.580   -2.117  5           2           -6

Bond to hydrogen, length, relaxed length, force on H away from its neighbour:
Si1–H12 1.478 1.478 0
Si1–H13 1.477 1.477 -4
Si1–H14 1.475 1.475 3
C2–H15 1.083 1.083 13
C3–H16 1.080 1.080 -43
C3–H17 1.190 1.082 -2745
C4–H18 1.083 1.083 4
C6–H19 1.082 1.082 -11
C7–H20 1.080 1.080 -11
C10–H21 1.080 1.080 -20
C11–H22 1.082 1.082 8